# Enthalpies of isomers, computed (isolated molecules, 298.15 K)

## C2H4S (±0.17 kcal/mol)

isomer: ΔH relative to the lowest isomer listed (kcal/mol)
C=CS: 1.2
C1CS1: 1.1
CC=S: 0.0

## C9H5NS (±0.5 kcal/mol)

C#Cc1ccnc2ccsc12: 3.6
C#Cc1nc2ccccc2s1: 0.0
C#Cc1snc2ccccc12: 8.1

## C12H11NO (±0.2 kcal/mol)

C/C(=C/[C@H]1CO1)c1ccc(C#N)cc1: 0.0
C/C(=C\[C@H]1CO1)c1ccc(C#N)cc1: 0.3

## C14H18O2 (±0.7 kcal/mol)

CC(C)COC(=O)c1cccc(C2CC2)c1: 4.1
C=CCOC(=O)c1cccc(C(C)(C)C)c1: 0.0

## C13H21NO2 (±0.7 kcal/mol)

N[C@H]1C[C@H]2CCOCC[C@@]23CC[C@H]3[C@@H]1C=O: 38.9
CO[C@]1(C#N)CCCC[C@@H]2COCCC[C@H]21: 39.3
COC(=O)[C@H]1CC[C@@H](C(C)(C)C)C[C@@H]1C#N: 0.0
COC(CCc1ccccc1)(OC)N(C)C: 36.5

## C11H13FO (±0.2 kcal/mol)

COc1ccc([C@H]2C[C@@H]2CF)cc1: 0.0
COc1ccc([C@H]2C[C@H]2CF)cc1: 0.4

## C8H12O2 (±0.5 kcal/mol)

CCC=C=CCCC(=O)O: 0.0
CCC=C=CCC(=O)OC: 12.2
CCCC=C=COC(C)=O: 13.0
COCCC=C=C[C@H]1CO1: 60.1
CCCC=C=CCC(=O)O: 2.6
CC(=O)CCC=C=CCO: 18.5

## C13H16F3N (±0.3 kcal/mol)

C/N=C(\CC(C)C)c1ccc(C(F)(F)F)cc1: 0.0
C/N=C(/CC(C)C)c1ccc(C(F)(F)F)cc1: 0.8